## Calculated conformers (isolated molecules, atoms numbered as in the SMILES, hydrogens last, machine-learned potential, ±0.1 kcal/mol)

### CS(=O)(=O)/C(=C/c1ccccc1)[C@@H]1C[C@@](Cl)(S(C)(=O)=O)S1

conformer: shape | energy above the lowest (kcal/mol)
- 1: C1-S2-C5-C6 -103°; C5-C6-C7-C8 -141°; S2-C5-C13-C14 62°; C14-C15-S17-C18 165° | 0.00
- 2: C1-S2-C5-C6 95°; C5-C6-C7-C8 145°; S2-C5-C13-C14 133°; C14-C15-S17-C18 164° | 0.02
- 3: C1-S2-C5-C6 115°; C5-C6-C7-C8 -136°; S2-C5-C13-C14 -45°; C14-C15-S17-C18 166° | 0.74
- 4: C1-S2-C5-C6 -120°; C5-C6-C7-C8 50°; S2-C5-C13-C14 31°; C14-C15-S17-C18 165° | 1.41

### CS(=O)(=O)/C(=C/c1ccccc1)[C@@H]1C[C@](Cl)(S(C)(=O)=O)S1

- 1: C1-S2-C5-C6 -117°; C5-C6-C7-C8 -37°; S2-C5-C13-C14 23°; C14-C15-S17-C18 76° | 0.00
- 2: C1-S2-C5-C6 95°; C5-C6-C7-C8 141°; S2-C5-C13-C14 142°; C14-C15-S17-C18 -169° | 0.18
- 3: C1-S2-C5-C6 125°; C5-C6-C7-C8 -147°; S2-C5-C13-C14 93°; C14-C15-S17-C18 -167° | 1.91
- 4: C1-S2-C5-C6 -103°; C5-C6-C7-C8 41°; S2-C5-C13-C14 65°; C14-C15-S17-C18 -55° | 2.23

### CS(=O)(=O)/C(=C\c1ccccc1)[C@@H]1C[C@](Cl)(S(C)(=O)=O)S1

- 1: C1-S2-C5-C6 -51°; C5-C6-C7-C8 -55°; S2-C5-C13-C14 -75°; C14-C15-S17-C18 -168° | 0.00
- 2: C1-S2-C5-C6 -50°; C5-C6-C7-C8 131°; S2-C5-C13-C14 -73°; C14-C15-S17-C18 78° | 0.20
- 3: C1-S2-C5-C6 47°; C5-C6-C7-C8 56°; S2-C5-C13-C14 -67°; C14-C15-S17-C18 76° | 1.41
- 4: C1-S2-C5-C6 48°; C5-C6-C7-C8 -139°; S2-C5-C13-C14 -126°; C14-C15-S17-C18 -169° | 2.57

### O=C(O)[C@@H]1c2cnccc2C[C@@H](Cl)N[C@@H]1C(F)F

- 1: O1-C2-O3-H19 0°; O1-C2-C4-C5 87°; N14-C15-C16-F17 -70°; hydrogen bond N14-H···O1 2.22 Å | 0.00
- 2: O1-C2-O3-H19 0°; O1-C2-C4-C5 79°; N14-C15-C16-F17 58° | 2.89
- 3: O1-C2-O3-H19 -1°; O1-C2-C4-C5 129°; N14-C15-C16-F17 -69° | 3.15
- 4: O1-C2-O3-H19 -177°; O1-C2-C4-C5 146°; N14-C15-C16-F17 -173°; hydrogen bond N14-H···O1 2.27 Å | 4.09
- 5: O1-C2-O3-H19 3°; O1-C2-C4-C5 20°; N14-C15-C16-F17 61° | 4.42